Calculated geometry and vibrations (isolated molecules, Å, at the energy minimum):

C[C@H]1C[C@@H]1OC(F)(F)F, C5H7F3O:

Frequencies (harmonic, cm-1): 36, 98, 130, 208, 268, 297, 338, 421, 443, 496, 602, 639, 688, 813, 818, 865, 915, 950, 1044, 1055, 1107, 1115, 1136, 1188, 1194, 1208, 1239, 1272, 1308, 1362, 1419, 1444, 1500, 1502, 1519, 3037, 3110, 3116, 3152, 3182, 3185, 3248
Zero-point energy: 75.3 kcal/mol
Entropy at 298.15 K (vibrations below 60 cm^-1 counted as 60): 384.7 J/(mol K)
Rotational constants (GHz): 3.217, 1.031, 0.944

16
C5H7F3O
C 0.4764 -1.3790 1.4712
C 0.3210 -0.8819 0.0612
C -0.9355 -1.1775 -0.7224
C -0.6674 0.1992 -0.2261
O -0.3705 1.1480 -1.2369
C 0.3636 2.1908 -0.8234
F 1.5761 1.8351 -0.3865
F -0.2194 2.8617 0.1768
F 0.5185 3.0161 -1.8427
H 0.8373 -2.4066 1.4863
H -0.4797 -1.3556 1.9948
H 1.1801 -0.7608 2.0273
H 1.2230 -0.8306 -0.5314
H -0.8354 -1.3281 -1.7859
H -1.7248 -1.7351 -0.2411
H -1.2635 0.6042 0.5790

O=C1N[C@H](C2CC2)[C@@H]1CF, C7H10FNO:

Frequencies (harmonic, cm-1): 41, 64, 87, 144, 184, 257, 298, 317, 380, 452, 477, 599, 678, 752, 766, 832, 846, 898, 938, 957, 984, 1026, 1037, 1057, 1063, 1080, 1135, 1169, 1175, 1196, 1202, 1221, 1229, 1269, 1288, 1332, 1352, 1390, 1431, 1458, 1476, 1520, 1523, 1850, 3045, 3069, 3103, 3125, 3144, 3153, 3172, 3234, 3248, 3622
Zero-point energy: 103.4 kcal/mol
Entropy at 298.15 K (vibrations below 60 cm^-1 counted as 60): 410.5 J/(mol K)
Rotational constants (GHz): 1.813, 1.087, 0.727

20
C7H10FNO
O -0.1148 3.1785 1.4673
C -0.2520 2.0336 1.1258
N 0.0374 0.8384 1.7170
C -0.4409 -0.0025 0.6108
C 0.5813 -0.9147 0.0151
C 0.6782 -2.3209 0.5447
C 0.1042 -2.0649 -0.8197
C -0.7991 1.3230 -0.1278
C -0.0781 1.6655 -1.3998
F -0.5729 0.8935 -2.4429
H 0.4122 0.6185 2.6249
H -1.3307 -0.5772 0.8780
H 1.5120 -0.4475 -0.2763
H 1.6569 -2.7698 0.6084
H -0.0060 -2.6042 1.3315
H -0.9629 -2.1723 -0.9451
H 0.6910 -2.3382 -1.6819
H -1.8702 1.4714 -0.2525
H 0.9922 1.4766 -1.3274
H -0.2379 2.7131 -1.6501

C=CN1CCC(C#N)CC1, C8H12N2:

Frequencies (harmonic, cm-1): 64, 128, 137, 200, 238, 273, 289, 348, 375, 459, 494, 535, 561, 607, 712, 774, 829, 834, 846, 956, 969, 991, 1001, 1013, 1074, 1084, 1131, 1133, 1180, 1194, 1244, 1286, 1305, 1321, 1330, 1339, 1373, 1381, 1390, 1410, 1431, 1468, 1484, 1497, 1501, 1511, 1683, 2291, 2942, 2944, 3035, 3056, 3058, 3093, 3102, 3110, 3112, 3164, 3179, 3266
Zero-point energy: 119.7 kcal/mol
Entropy at 298.15 K (vibrations below 60 cm^-1 counted as 60): 396.6 J/(mol K)
Rotational constants (GHz): 4.045, 0.707, 0.625

22
C8H12N2
C 2.7928 -0.8260 1.5215
C 2.2620 0.0622 0.6719
N 0.9206 0.2266 0.3413
C 0.6896 0.5558 -1.0584
C -0.7234 1.0657 -1.2734
C -1.7267 0.0199 -0.7820
C -3.1024 0.4928 -0.9467
N -4.1846 0.8850 -1.0597
C -1.4390 -0.3201 0.6819
C 0.0022 -0.7706 0.8545
H 3.8497 -0.7814 1.7292
H 2.2133 -1.5806 2.0296
H 2.9070 0.7802 0.1796
H 0.8619 -0.3257 -1.6956
H 1.4110 1.3171 -1.3527
H -0.8859 1.2801 -2.3291
H -0.8691 1.9901 -0.7131
H -1.6185 -0.8856 -1.3862
H -1.6150 0.5678 1.2905
H -2.1138 -1.1022 1.0280
H 0.1618 -1.7395 0.3551
H 0.2066 -0.9118 1.9140

c1nc(CN[C@]23NCCC[C@@H]2c2ncoc2CN3)co1, C13H17N5O2:

Frequencies (harmonic, cm-1): 22, 41, 46, 88, 112, 132, 177, 197, 215, 258, 270, 293, 318, 346, 374, 385, 418, 425, 476, 515, 560, 581, 598, 630, 633, 679, 682, 725, 732, 754, 775, 787, 822, 828, 829, 861, 865, 877, 906, 931, 940, 966, 974, 986, 1008, 1021, 1030, 1071, 1085, 1090, 1114, 1120, 1130, 1142, 1152, 1170, 1181, 1193, 1209, 1232, 1241, 1258, 1261, 1283, 1293, 1297, 1311, 1334, 1344, 1350, 1366, 1375, 1379, 1394, 1410, 1434, 1458, 1466, 1487, 1488, 1502, 1517, 1519, 1535, 1538, 1560, 1656, 1691, 2960, 2964, 3014, 3037, 3040, 3045, 3088, 3090, 3090, 3093, 3096, 3283, 3284, 3302, 3524, 3532, 3563
Zero-point energy: 194.0 kcal/mol
Entropy at 298.15 K (vibrations below 60 cm^-1 counted as 60): 527.3 J/(mol K)
Rotational constants (GHz): 0.474, 0.260, 0.215

37
C13H17N5O2
C 1.8837 -1.9874 3.5804
N 1.0316 -1.8159 2.6291
C 0.5133 -0.5400 2.8587
C -0.5116 0.0300 1.9460
N 0.0293 0.0556 0.5952
C -0.9255 0.3905 -0.4530
N -2.1734 -0.3570 -0.4634
C -1.9403 -1.7991 -0.5664
C -1.2338 -2.1314 -1.8762
C 0.0532 -1.3247 -2.0487
C -0.2748 0.1470 -1.8356
C 0.8339 1.1279 -1.9779
N 1.9597 1.0664 -2.7948
C 2.5854 2.1635 -2.5289
O 1.9868 2.9656 -1.6111
C 0.8548 2.2763 -1.2780
C -0.1224 2.7014 -0.2413
N -1.2769 1.7927 -0.2388
C 1.1094 -0.0275 3.9549
O 1.9953 -0.9538 4.4373
H 2.5049 -2.8443 3.7690
H -0.7729 1.0415 2.2547
H -1.4211 -0.5815 2.0284
H 0.4829 -0.8271 0.4063
H -2.7007 -0.1340 0.3715
H -2.9074 -2.2987 -0.5269
H -1.3407 -2.1810 0.2725
H -1.0251 -3.2011 -1.9117
H -1.9087 -1.8986 -2.7027
H 0.4691 -1.4654 -3.0463
H 0.8230 -1.6614 -1.3495
H -1.0601 0.3965 -2.5566
H 3.5097 2.5191 -2.9465
H -0.4868 3.7130 -0.4179
H 0.3522 2.6863 0.7413
H -1.9322 2.0575 -0.9635
H 1.0362 0.8992 4.4905

CO[C@H]1C[C@H](C(F)(F)F)C(=O)O1, C6H7F3O3:

Frequencies (harmonic, cm-1): 52, 69, 83, 126, 149, 194, 204, 290, 313, 341, 446, 484, 512, 544, 578, 603, 688, 730, 799, 825, 903, 937, 977, 1031, 1057, 1099, 1144, 1161, 1188, 1190, 1200, 1230, 1259, 1295, 1312, 1336, 1391, 1405, 1416, 1484, 1495, 1502, 1522, 1871, 3028, 3075, 3092, 3102, 3109, 3166, 3168
Zero-point energy: 86.0 kcal/mol
Entropy at 298.15 K (vibrations below 60 cm^-1 counted as 60): 436.7 J/(mol K)
Rotational constants (GHz): 1.864, 0.604, 0.527

19
C6H7F3O3
C 1.1190 -2.7902 0.2777
O 0.2567 -1.8133 -0.2937
C 0.8638 -0.5797 -0.4419
C -0.1293 0.3723 -1.0831
C -0.8951 0.8761 0.1314
C -1.4514 2.2683 -0.0272
F -2.1881 2.6384 1.0133
F -0.4792 3.1723 -0.1879
F -2.2309 2.3300 -1.1170
C 0.1342 0.7820 1.2557
O 0.1022 1.2893 2.3318
O 1.1618 -0.0054 0.8390
H 1.9997 -2.9335 -0.3523
H 0.5526 -3.7135 0.3259
H 1.4318 -2.4955 1.2781
H 1.8215 -0.6668 -0.9564
H -0.7476 -0.1384 -1.8129
H 0.4037 1.1915 -1.5623
H -1.7254 0.2164 0.3820

CO[C@H]1C[C@@H](C(F)(F)F)C(=O)O1, C6H7F3O3:

Frequencies (harmonic, cm-1): 48, 52, 79, 120, 155, 199, 201, 277, 314, 356, 436, 492, 531, 538, 567, 614, 681, 739, 799, 806, 898, 928, 990, 1037, 1072, 1094, 1153, 1171, 1182, 1188, 1208, 1230, 1265, 1279, 1308, 1351, 1390, 1402, 1415, 1485, 1495, 1500, 1521, 1863, 3024, 3059, 3101, 3107, 3118, 3161, 3166
Zero-point energy: 86.0 kcal/mol
Entropy at 298.15 K (vibrations below 60 cm^-1 counted as 60): 437.6 J/(mol K)
Rotational constants (GHz): 1.471, 0.745, 0.631

19
C6H7F3O3
C 1.6527 -1.1147 1.9879
O 1.3573 -0.2819 0.8741
C 0.1991 0.4470 1.0379
C -0.0114 1.3332 -0.1852
C -1.0311 0.5756 -1.0286
C -0.4457 -0.0688 -2.2668
F -1.3808 -0.6725 -2.9940
F 0.1298 0.8606 -3.0430
F 0.4892 -0.9717 -1.9681
C -1.6043 -0.4728 -0.0766
O -2.5144 -1.2141 -0.2780
O -0.9442 -0.4187 1.1056
H 2.6157 -1.5703 1.7862
H 0.8954 -1.8875 2.1076
H 1.7129 -0.5199 2.9026
H 0.2085 0.9856 1.9875
H -0.4129 2.2966 0.1163
H 0.9350 1.4921 -0.6929
H -1.8509 1.2023 -1.3723